A relaxed molecule, calculated positions (Å). Atoms in the order of the SMILES, hydrogens last

C=CC(=C)/C=C/[C@H]1CO1:

Double bonds: C1=C2, C3=C4, C5=C6

atom	x (Å)	y (Å)	z (Å)
C1	-0.094	2.917	-0.760
C2	0.814	2.085	-1.283
C3	0.914	0.654	-0.983
C4	1.802	-0.109	-1.645
C5	0.042	0.090	0.059
C6	-0.575	-1.090	-0.044
C7	-1.415	-1.661	1.030
C8	-0.835	-2.118	2.300
O9	-1.555	-0.888	2.219
H10	-0.843	2.577	-0.059
H11	-0.105	3.962	-1.031
H12	1.538	2.468	-1.992
H13	2.425	0.315	-2.420
H14	1.926	-1.157	-1.414
H15	-0.119	0.676	0.958
H16	-0.489	-1.677	-0.952
H17	-2.335	-2.138	0.709
H18	0.232	-2.009	2.442
H19	-1.327	-2.899	2.866